Calculated enthalpies of homolysis (gas phase, 298.15 K, ±0.02 eV):

C=CCOC=CS(C)=O:

bond: radicals formed; enthalpy of homolysis (eV)
- C-O: [CH2]C=C (allyl radical) + CS(=O)C=C[O]; 2.191
- C-S: C=CCOC=C[S]=O + [CH3] (methyl radical); 2.198
- C-S: [CH]=COCC=C + C[S]=O; 2.854
- C-H: C=C[CH]OC=CS(C)=O + [H] (hydrogen atom); 3.588
- C-C: [CH]=C (vinyl radical) + [CH2]OC=CS(C)=O; 4.296
- C-O: C=CC[O] + [CH]=CS(C)=O; 4.363
- C-H: [CH2]S(=O)C=COCC=C + [H] (hydrogen atom); 4.446
- C-H: C=CCOC=[C]S(C)=O + [H] (hydrogen atom); 4.658
- C-H: C=CCO[C]=CS(C)=O + [H] (hydrogen atom); 4.727
- C-H: C=[C]COC=CS(C)=O + [H] (hydrogen atom); 4.733
- C-H: [CH]=CCOC=CS(C)=O + [H] (hydrogen atom); 4.838

C=CCOC=C[SiH3]:

- C-O: [CH2]C=C (allyl radical) + [O]C=C[SiH3]; 2.236
- C-H: C=C[CH]OC=C[SiH3] + [H] (hydrogen atom); 3.603
- Si-H: C=CCOC=C[SiH2] + [H] (hydrogen atom); 3.930
- C-C: [CH]=C (vinyl radical) + [CH2]OC=C[SiH3]; 4.287
- C-O: C=CC[O] + [CH]=C[SiH3]; 4.373
- C-Si: [CH]=COCC=C + [SiH3]; 4.383
- C-H: C=CCOC=[C][SiH3] + [H] (hydrogen atom); 4.583
- C-H: C=CCO[C]=C[SiH3] + [H] (hydrogen atom); 4.696
- C-H: C=[C]COC=C[SiH3] + [H] (hydrogen atom); 4.739
- C-H: [CH]=CCOC=C[SiH3] + [H] (hydrogen atom); 4.837

C=CCOC=Cc1ccc(C#N)cc1:

- C-O: [CH2]C=C (allyl radical) + N#Cc1ccc(C=C[O])cc1; 1.885
- C-H: C=C[CH]OC=Cc1ccc(C#N)cc1 + [H] (hydrogen atom); 3.606
- C-C: [CH]=C (vinyl radical) + [CH2]OC=Cc1ccc(C#N)cc1; 4.280
- C-O: C=CC[O] + [CH]=Cc1ccc(C#N)cc1; 4.396
- C-H: C=CCOC=[C]c1ccc(C#N)cc1 + [H] (hydrogen atom); 4.560
- C-H: C=CCO[C]=Cc1ccc(C#N)cc1 + [H] (hydrogen atom); 4.730
- C-H: C=[C]COC=Cc1ccc(C#N)cc1 + [H] (hydrogen atom); 4.731
- C-H: [CH]=CCOC=Cc1ccc(C#N)cc1 + [H] (hydrogen atom); 4.855
- C-H: C=CCOC=Cc1[c]cc(C#N)cc1 + [H] (hydrogen atom); 4.914
- C-H: C=CCOC=Cc1c[c]c(C#N)cc1 + [H] (hydrogen atom); 4.955
- C-C: [CH]=COCC=C + N#Cc1cc[c]cc1; 5.144
- C-C: C=CCOC=Cc1cc[c]cc1 + [C]#N; 5.855

C=CCOC=Cc1ccc(C)cc1:

- C-O: [CH2]C=C (allyl radical) + Cc1ccc(C=C[O])cc1; 1.781
- C-H: C=C[CH]OC=Cc1ccc(C)cc1 + [H] (hydrogen atom); 3.584
- C-H: [CH2]c1ccc(C=COCC=C)cc1 + [H] (hydrogen atom); 3.824
- C-C: [CH]=C (vinyl radical) + [CH2]OC=Cc1ccc(C)cc1; 4.256
- C-O: C=CC[O] + [CH]=Cc1ccc(C)cc1; 4.348
- C-C: C=CCOC=Cc1cc[c]cc1 + [CH3] (methyl radical); 4.479
- C-H: C=CCOC=[C]c1ccc(C)cc1 + [H] (hydrogen atom); 4.527
- C-H: C=CCO[C]=Cc1ccc(C)cc1 + [H] (hydrogen atom); 4.716
- C-H: C=[C]COC=Cc1ccc(C)cc1 + [H] (hydrogen atom); 4.741
- C-H: C=CCOC=Cc1[c]cc(C)cc1 + [H] (hydrogen atom); 4.845
- C-H: [CH]=CCOC=Cc1ccc(C)cc1 + [H] (hydrogen atom); 4.862
- C-H: C=CCOC=Cc1c[c]c(C)cc1 + [H] (hydrogen atom); 4.868
- C-C: [CH]=COCC=C + Cc1cc[c]cc1; 5.085